**Deprotonation enthalpies, computed (isolated molecules, 298.15 K, machine-learned potential, ±0.02 eV)**

CNC(=O)C(N)CO

{"ion_formed": "C[N-]C(=O)C(N)CO", "atom": "N", "deprotonation_enthalpy_ev": 15.223}
{"ion_formed": "CNC(=O)C(N)C[O-]", "atom": "O", "deprotonation_enthalpy_ev": 15.454}
{"ion_formed": "CNC(=O)[C-](N)CO", "atom": "C", "deprotonation_enthalpy_ev": 16.099}
{"ion_formed": "CNC(=O)C([NH-])CO", "atom": "N", "deprotonation_enthalpy_ev": 16.159}

COC(=O)CC(=O)c1cccc(O)c1

{"ion_formed": "COC(=O)CC(=O)c1cccc([O-])c1", "atom": "O", "deprotonation_enthalpy_ev": 14.690}
{"ion_formed": "COC(=O)[CH-]C(=O)c1cccc(O)c1", "atom": "C", "deprotonation_enthalpy_ev": 14.783}

CC(=O)c1ncccc1N(C)C

{"ion_formed": "[CH2-]C(=O)c1ncccc1N(C)C", "atom": "C", "deprotonation_enthalpy_ev": 15.690}